# Computed geometry (isolated molecules, Å, at the energy minimum)

## Cc1c(Br)cc([Si](C)(C)C)c2cc(N(C)C)ccc12, C16H22BrNSi

Rotational constants (GHz): 0.371, 0.176, 0.125

41
C16H22BrNSi
C 1.163 -3.340 2.759
C 0.088 -1.435 1.709
H -2.557 -0.391 -2.605
H -1.170 3.331 3.331
C -0.291 2.816 1.446
C 0.097 -3.596 0.624
N 0.149 -2.829 1.849
C -0.341 2.582 -0.984
H 0.042 -4.652 0.880
H -0.417 4.685 2.492
H 0.968 -4.394 2.947
Br -0.551 5.238 -0.075
H 1.133 -2.818 3.709
H 0.478 2.225 -3.977
H -1.593 -1.688 -1.910
H 0.584 3.473 3.289
C -0.072 0.736 2.777
H 2.281 0.076 -2.730
C -0.377 3.364 0.190
H 2.173 -3.240 2.341
H 1.484 -1.118 -3.755
H -0.112 1.318 3.686
Si -0.177 0.273 -2.572
H 0.046 -1.402 -0.419
H 1.617 -1.389 -2.018
C -0.326 3.627 2.708
C -0.219 1.211 -0.940
H -0.320 0.971 -4.922
C 1.449 -0.629 -2.780
H -1.279 2.055 -3.919
C 0.005 -0.811 0.481
H 0.979 -3.443 -0.015
C 0.044 -0.622 2.873
H 0.070 -1.081 3.850
H -1.597 -1.434 -3.655
C -0.129 0.595 0.350
C -0.340 1.503 -3.969
C -1.610 -0.926 -2.689
H -0.794 -3.336 0.056
C -0.162 1.394 1.522
H -0.414 3.099 -1.931

## Cc1c(Br)cccc1N[C@H](CO)[C@H]1CCSC1, C13H18BrNOS

Rotational constants (GHz): 0.761, 0.121, 0.117

35
C13H18BrNOS
C -2.747 -0.869 2.481
H 0.656 3.315 0.341
H 1.838 1.599 1.564
H 1.779 -2.219 -0.481
H 1.181 -1.632 -2.034
H 5.312 -0.525 -0.890
H -4.899 -0.855 2.391
C -1.592 -0.273 0.442
S 3.588 -1.771 -2.019
H -2.251 -0.418 -2.251
H -0.550 0.480 -1.107
H 1.791 0.635 -1.528
C -2.829 0.298 -1.664
C 1.946 -1.493 -1.277
H -2.376 1.284 -1.804
C 0.914 1.492 0.990
H 3.537 1.189 0.108
C 0.858 0.120 0.332
H 0.067 1.596 1.672
C -3.988 -0.312 0.525
H -0.623 -0.796 2.296
C 3.364 0.149 -0.168
C 4.322 -0.281 -1.269
H 4.416 0.495 -2.026
N -0.427 -0.118 -0.304
C -1.564 -0.656 1.785
H -2.708 -1.170 3.519
C -3.973 -0.697 1.862
H 1.007 -0.635 1.107
O 0.847 2.462 -0.049
C -2.832 -0.094 -0.217
H -3.835 0.337 -2.067
C 1.956 -0.074 -0.711
Br -5.700 -0.091 -0.267
H 3.514 -0.474 0.718

## Cc1c(Br)cccc1N[C@](Cl)([C@H]1CC[C@H]2CCC[C@@H]2C1)S(C)(=O)=O, C18H25BrClNO2S

Rotational constants (GHz): 0.292, 0.090, 0.082

49
C18H25BrClNO2S
C 0.701 -0.521 0.893
C -2.697 1.180 1.840
S 0.024 -2.048 1.749
H 0.498 -1.213 3.910
C 0.614 -0.769 -0.623
H 1.108 -1.726 -0.787
O 0.486 -3.190 1.014
H -1.139 2.401 6.095
C 0.718 -2.130 3.373
H 1.972 2.007 -3.872
H -2.673 0.154 1.474
C 0.824 0.448 -2.832
C -1.883 1.861 4.159
H -0.767 -2.546 -2.539
C -0.886 2.037 5.111
H -0.050 1.111 -2.838
H 2.427 0.074 -1.447
H -1.425 -1.547 -0.502
C 0.426 1.757 4.763
C 1.197 0.448 -5.234
H 0.215 -1.518 -5.475
H -1.748 -1.192 -3.069
H 1.968 0.042 -5.887
Br -3.649 2.296 4.700
H -0.771 0.789 0.621
H -0.863 -0.221 -4.988
H 1.287 1.284 -0.888
H -1.308 0.080 -1.148
H -2.558 1.859 0.994
C -0.284 1.095 2.556
C 1.805 0.931 -3.897
H 0.730 1.272 -5.772
H 1.217 1.912 5.482
H 0.192 -2.971 3.823
H 1.782 -2.325 3.312
H -3.681 1.376 2.252
C 0.373 -0.904 -3.374
Cl 2.456 -0.474 1.332
O -1.387 -1.816 1.899
H 2.769 0.447 -3.727
C -1.627 1.384 2.873
C -0.826 -0.903 -1.142
H 1.758 1.128 3.206
C -0.810 -1.457 -2.577
C 0.144 -0.623 -4.858
C 1.367 0.330 -1.411
C 0.733 1.307 3.486
H 1.227 -1.585 -3.275
N 0.014 0.669 1.241

## Cc1c(Br)cccc1N[C@](Cl)([C@H]1CC[C@@H]2CCC[C@@H]2C1)S(C)(=O)=O, C18H25BrClNO2S

Rotational constants (GHz): 0.304, 0.094, 0.081

49
C18H25BrClNO2S
C 2.169 -0.260 2.801
Br 4.434 1.188 4.393
C 0.109 0.961 0.111
N 1.453 0.454 0.069
H 0.079 -1.759 0.496
H -0.349 4.111 0.773
H 0.462 4.702 -0.711
H -1.870 0.411 -0.386
C -4.167 -2.759 -0.927
C -0.619 -0.508 -1.856
H -3.549 -0.921 0.073
C -1.923 -2.368 0.003
C -3.088 -3.495 -1.745
H 1.677 0.292 -0.906
C 3.939 1.525 2.596
C -1.804 -2.709 -1.486
H -4.718 -2.062 -1.558
S -0.109 2.502 -0.944
H -3.755 -2.257 1.181
O -1.506 2.653 -1.232
O 0.832 2.359 -2.027
C 4.380 2.699 0.562
H -0.552 0.354 -2.516
H -4.897 -3.455 -0.517
H -1.160 -1.043 1.516
H -2.678 -0.906 -2.295
H -1.738 -3.288 0.566
C -0.922 -1.322 0.489
C 3.301 2.052 -0.024
H -0.912 -3.312 -1.676
H 2.903 -0.955 3.208
H 1.483 -0.798 2.157
H 3.030 2.253 -1.052
Cl -0.345 1.467 1.760
H -1.561 -1.711 -3.378
C -1.725 -1.442 -2.333
H 1.374 3.706 0.460
C 0.399 3.897 0.020
C 2.533 1.146 0.708
C -3.406 -1.996 0.183
H 5.514 2.960 2.376
H 1.611 0.152 3.641
H 4.968 3.401 -0.011
C -0.896 -0.083 -0.408
C 2.868 0.823 2.035
H -2.968 -4.515 -1.373
H -3.335 -3.561 -2.805
C 4.692 2.454 1.892
H 0.339 -1.037 -1.905

## Cc1c(C#COc2ccn[nH]2)ccc(S(C)(=O)=O)c1N(C)C, C15H17N3O3S

Rotational constants (GHz): 0.689, 0.104, 0.094

39
C15H17N3O3S
H -0.783 -3.295 -2.838
H 0.900 0.543 1.745
C -2.058 -1.091 -1.226
O 0.410 4.396 1.739
H 1.299 -1.772 -1.876
H -1.470 -3.349 0.800
C 1.715 4.358 2.151
H -3.682 0.159 -1.822
H 4.797 3.680 2.830
H 1.121 -1.149 1.304
S -2.832 -2.478 -2.028
H -0.125 -4.359 0.287
C -0.026 3.301 1.168
C -0.412 -3.343 0.559
C -0.999 1.141 0.013
O -4.007 -1.969 -2.678
H 1.945 -2.280 -0.307
H 2.667 2.470 1.556
C -0.468 2.311 0.643
C 0.957 -0.152 0.909
N -0.179 -2.473 -0.583
C -0.309 -0.084 0.102
C 3.800 4.060 2.687
H -1.551 -2.116 -3.964
C 2.715 3.430 2.034
C -2.746 0.114 -1.286
H 0.164 -3.050 1.446
N 2.191 5.422 2.815
H 1.702 6.265 3.055
C -1.706 -2.960 -3.298
H -2.204 -3.773 -3.824
C -0.834 -1.210 -0.549
H 1.398 -3.489 -1.468
C 1.188 -2.495 -1.069
C -2.210 1.234 -0.675
N 3.489 5.259 3.158
H 1.828 0.122 0.310
H -2.722 2.184 -0.722
O -2.963 -3.560 -1.097